# Computed conformers (gas phase, atoms numbered as in the SMILES, hydrogens last, ±0.4 kJ/mol)

## C[Si](C)(C)N[C@@H](S)C(=O)O

conformer  shape                                                                                           energy above the lowest (kJ/mol)
1          C1-Si2-N5-C6 35°; Si2-N5-C6-S7 73°; N5-C6-S7-H22 -174°; N5-C6-C8-O9 -19°; C6-C8-O10-H23 177°    0.00
2          C1-Si2-N5-C6 -57°; Si2-N5-C6-S7 97°; N5-C6-S7-H22 153°; N5-C6-C8-O9 -167°; C6-C8-O10-H23 -4°    4.61
3          C1-Si2-N5-C6 163°; Si2-N5-C6-S7 78°; N5-C6-S7-H22 59°; N5-C6-C8-O9 132°; C6-C8-O10-H23 -179°    5.20
4          C1-Si2-N5-C6 -80°; Si2-N5-C6-S7 77°; N5-C6-S7-H22 -177°; N5-C6-C8-O9 152°; C6-C8-O10-H23 -177°  5.40

## Cc1ccc([C@@H](N)C(=O)O)cc1

conformer  shape                                                                                                     energy above the lowest (kJ/mol)
1          C4-C5-C6-N7 -35°; C5-C6-N7-H19 -39°; C5-C6-C8-O9 79°; C6-C8-O10-H21 -5°; hydrogen bond O10-H···N7 1.94 Å  0.00
2          C4-C5-C6-N7 124°; C5-C6-N7-H19 -35°; C5-C6-C8-O9 -96°; C6-C8-O10-H21 -176°                                0.02
3          C4-C5-C6-N7 -80°; C5-C6-N7-H19 -87°; C5-C6-C8-O9 42°; C6-C8-O10-H21 2°; hydrogen bond O10-H···N7 1.88 Å   2.74
4          C4-C5-C6-N7 110°; C5-C6-N7-H19 175°; C5-C6-C8-O9 90°; C6-C8-O10-H21 178°                                  9.08
5          C4-C5-C6-N7 136°; C5-C6-N7-H19 -59°; C5-C6-C8-O9 11°; C6-C8-O10-H21 -179°                                 9.38

## Cc1ccc([C@@H](NC(F)(F)F)C(=O)O)cc1

conformer  shape                                                                                                                          energy above the lowest (kJ/mol)
1          C4-C5-C6-N7 108°; C5-C6-N7-C8 -154°; C6-N7-C8-F9 -171°; C5-C6-C12-O13 -95°; C6-C12-O14-H24 -176°                               0.00
2          C4-C5-C6-N7 118°; C5-C6-N7-C8 -56°; C6-N7-C8-F9 -50°; C5-C6-C12-O13 -97°; C6-C12-O14-H24 -176°                                 1.23
3          C4-C5-C6-N7 121°; C5-C6-N7-C8 -162°; C6-N7-C8-F9 67°; C5-C6-C12-O13 91°; C6-C12-O14-H24 178°                                   7.46
4          C4-C5-C6-N7 -85°; C5-C6-N7-C8 -138°; C6-N7-C8-F9 -59°; C5-C6-C12-O13 72°; C6-C12-O14-H24 -6°; hydrogen bond O14-H···N7 2.00 Å  8.57

## Cc1ccc([C@@H](N[C@@H]2CO2)C(=O)O)cc1

conformer  shape                                                                                                                         energy above the lowest (kJ/mol)
1          C4-C5-C6-N7 127°; C5-C6-N7-C8 -172°; C6-N7-C8-C9 141°; C5-C6-C11-O12 -106°; C6-C11-O13-H26 -178°                              0.00
2          C4-C5-C6-N7 123°; C5-C6-N7-C8 -48°; C6-N7-C8-C9 159°; C5-C6-C11-O12 -98°; C6-C11-O13-H26 -176°                                0.02
3          C4-C5-C6-N7 99°; C5-C6-N7-C8 -150°; C6-N7-C8-C9 145°; C5-C6-C11-O12 77°; C6-C11-O13-H26 -4°; hydrogen bond O13-H···N7 1.95 Å  1.15
4          C4-C5-C6-N7 -46°; C5-C6-N7-C8 -172°; C6-N7-C8-C9 142°; C5-C6-C11-O12 90°; C6-C11-O13-H26 176°                                 4.71
5          C4-C5-C6-N7 -14°; C5-C6-N7-C8 -163°; C6-N7-C8-C9 -98°; C5-C6-C11-O12 -96°; C6-C11-O13-H26 -177°                               8.58